Reaction enthalpies from bond strengths, calculated (isolated molecules, 298.15 K, bond dissociation enthalpies in kJ/mol, ±2 kJ/mol)

OCPCC(F)(F)F + BrBr → OCPBr + FC(F)(F)CBr
Broken: P-C in OCPCC(F)(F)F 314.8, Br-Br in BrBr 192.5
Formed: P-Br in OCPBr 294.2, C-Br in FC(F)(F)CBr 288.2
ΔH = 507.3 - 582.4 = -75.1 kJ/mol

COC(=O)CC(=O)C(=O)C[N+](=O)[O-] + BrBr → COC(=O)CC(=O)Br + O=C(Br)C[N+](=O)[O-]
Broken: C-C in COC(=O)CC(=O)C(=O)C[N+](=O)[O-] 317.7, Br-Br in BrBr 192.5
Formed: C-Br in COC(=O)CC(=O)Br 286.4, C-Br in O=C(Br)C[N+](=O)[O-] 281.9
ΔH = 510.2 - 568.3 = -58.1 kJ/mol

NC(N)C(=O)NCBr + Cl → NC(N)C(=O)NC(Cl)Br + [H][H]
Broken: C-H in NC(N)C(=O)NCBr 399.7, Cl-H in Cl 431.1
Formed: C-Cl in NC(N)C(=O)NC(Cl)Br 315.6, H-H in [H][H] 435.4
ΔH = 830.8 - 751.0 = 79.8 kJ/mol

NC(=O)Cc1cccc(ON=O)c1 + ClCl → Cl + NC(=O)Cc1cc(Cl)cc(ON=O)c1
Broken: H-C in NC(=O)Cc1cccc(ON=O)c1 473.1, Cl-Cl in ClCl 242.0
Formed: H-Cl in Cl 431.1, C-Cl in NC(=O)Cc1cc(Cl)cc(ON=O)c1 403.3
ΔH = 715.1 - 834.4 = -119.3 kJ/mol